Conformers, calculated (gas phase, atoms numbered as in the SMILES, hydrogens last, from a machine-learned potential, ±0.1 kcal/mol):

CN(CNO)c1nc(NO)c[nH]1:

| conformer | shape | energy above the lowest (kcal/mol) |
| --- | --- | --- |
| 1 | C1-N2-C3-N4 -118°; N2-C3-N4-O5 -69°; C3-N4-O5-H19 -128°; C1-N2-C6-N7 3°; N7-C8-N9-O10 159°; hydrogen bond N12-H···O5 2.03 Å | 0.00 |
| 2 | C1-N2-C3-N4 86°; N2-C3-N4-O5 -54°; C3-N4-O5-H19 -130°; C1-N2-C6-N7 -160°; N7-C8-N9-O10 69° | 0.34 |
| 3 | C1-N2-C3-N4 -148°; N2-C3-N4-O5 168°; C3-N4-O5-H19 126°; C1-N2-C6-N7 10°; N7-C8-N9-O10 -159° | 0.45 |
| 4 | C1-N2-C3-N4 117°; N2-C3-N4-O5 68°; C3-N4-O5-H19 128°; C1-N2-C6-N7 -2°; N7-C8-N9-O10 72°; hydrogen bond N12-H···O5 2.02 Å | 1.17 |
| 5 | C1-N2-C3-N4 71°; N2-C3-N4-O5 -180°; C3-N4-O5-H19 125°; C1-N2-C6-N7 -149°; N7-C8-N9-O10 159° | 1.61 |

C=C[C@@H](OC/C=C\COC)C(C)=O:

| conformer | shape | energy above the lowest (kcal/mol) |
| --- | --- | --- |
| 1 | C1-C2-C3-O4 -6°; C2-C3-O4-C5 -166°; C3-O4-C5-C6 64°; O4-C5-C6-C7 -131°; C6-C7-C8-O9 128° | 0.00 |
| 2 | C1-C2-C3-O4 128°; C2-C3-O4-C5 -168°; C3-O4-C5-C6 65°; O4-C5-C6-C7 -131°; C6-C7-C8-O9 127° | 0.01 |
| 3 | C1-C2-C3-O4 142°; C2-C3-O4-C5 -169°; C3-O4-C5-C6 176°; O4-C5-C6-C7 122°; C6-C7-C8-O9 -60° | 0.48 |
| 4 | C1-C2-C3-O4 -9°; C2-C3-O4-C5 -79°; C3-O4-C5-C6 169°; O4-C5-C6-C7 -120°; C6-C7-C8-O9 115° | 0.67 |
| 5 | C1-C2-C3-O4 115°; C2-C3-O4-C5 -73°; C3-O4-C5-C6 175°; O4-C5-C6-C7 113°; C6-C7-C8-O9 117° | 1.07 |

C=C/C=C(/C(=O)S)C1CC1:

| conformer | shape | energy above the lowest (kcal/mol) |
| --- | --- | --- |
| 1 | C1-C2-C3-C4 180°; C3-C4-C5-O6 7°; C4-C5-S7-H15 174°; C3-C4-C8-C9 -50° | 0.00 |
| 2 | C1-C2-C3-C4 180°; C3-C4-C5-O6 163°; C4-C5-S7-H15 177°; C3-C4-C8-C9 124° | 0.73 |
| 3 | C1-C2-C3-C4 179°; C3-C4-C5-O6 -19°; C4-C5-S7-H15 4°; C3-C4-C8-C9 125° | 1.92 |
| 4 | C1-C2-C3-C4 31°; C3-C4-C5-O6 -7°; C4-C5-S7-H15 -174°; C3-C4-C8-C9 48° | 3.34 |

CCC(F)(F)OCC[C@@]1(CCO)CCNc2nnncc21:

| conformer | shape | energy above the lowest (kcal/mol) |
| --- | --- | --- |
| 1 | C1-C2-C3-F4 179°; C2-C3-O6-C7 179°; C3-O6-C7-C8 166°; O6-C7-C8-C9 -57°; C7-C8-C9-C10 -172° | 0.00 |
| 2 | C1-C2-C3-F4 177°; C2-C3-O6-C7 175°; C3-O6-C7-C8 164°; O6-C7-C8-C9 -80°; C7-C8-C9-C10 -66° | 0.77 |
| 3 | C1-C2-C3-F4 177°; C2-C3-O6-C7 -180°; C3-O6-C7-C8 -178°; O6-C7-C8-C9 -175°; C7-C8-C9-C10 176° | 1.05 |
| 4 | C1-C2-C3-F4 59°; C2-C3-O6-C7 -179°; C3-O6-C7-C8 100°; O6-C7-C8-C9 57°; C7-C8-C9-C10 -77° | 1.53 |
| 5 | C1-C2-C3-F4 178°; C2-C3-O6-C7 178°; C3-O6-C7-C8 -176°; O6-C7-C8-C9 -66°; C7-C8-C9-C10 72° | 1.62 |

NC[C@@H](CC=O)CCO:

| conformer | shape | energy above the lowest (kcal/mol) |
| --- | --- | --- |
| 1 | H10-N1-C2-C3 180°; N1-C2-C3-C4 163°; C2-C3-C4-C5 -161°; C3-C4-C5-O6 10°; C2-C3-C7-C8 69°; hydrogen bond O9-H···N1 1.87 Å | 0.00 |
| 2 | H10-N1-C2-C3 80°; N1-C2-C3-C4 -49°; C2-C3-C4-C5 -164°; C3-C4-C5-O6 100°; C2-C3-C7-C8 -42°; hydrogen bond O9-H···N1 1.97 Å | 3.04 |
| 3 | H10-N1-C2-C3 64°; N1-C2-C3-C4 170°; C2-C3-C4-C5 69°; C3-C4-C5-O6 82°; C2-C3-C7-C8 172°; hydrogen bond O9-H···O6 2.03 Å | 3.31 |
| 4 | H10-N1-C2-C3 -166°; N1-C2-C3-C4 -66°; C2-C3-C4-C5 -68°; C3-C4-C5-O6 -5°; C2-C3-C7-C8 54° | 3.44 |
| 5 | H10-N1-C2-C3 -179°; N1-C2-C3-C4 51°; C2-C3-C4-C5 59°; C3-C4-C5-O6 95°; C2-C3-C7-C8 174° | 3.73 |

O=C(Cc1ccco1)[C@@H](O)Cl:

| conformer | shape | energy above the lowest (kcal/mol) |
| --- | --- | --- |
| 1 | O1-C2-C3-C4 143°; C2-C3-C4-C5 111°; O1-C2-C9-O10 -12°; C2-C9-O10-H18 21°; hydrogen bond O10-H···O1 2.04 Å | 0.00 |
| 2 | O1-C2-C3-C4 114°; C2-C3-C4-C5 -93°; O1-C2-C9-O10 -14°; C2-C9-O10-H18 23°; hydrogen bond O10-H···O1 2.06 Å | 0.68 |
| 3 | O1-C2-C3-C4 17°; C2-C3-C4-C5 -108°; O1-C2-C9-O10 -11°; C2-C9-O10-H18 20°; hydrogen bond O10-H···O1 2.03 Å | 1.53 |
| 4 | O1-C2-C3-C4 -153°; C2-C3-C4-C5 110°; O1-C2-C9-O10 -19°; C2-C9-O10-H18 26°; hydrogen bond O10-H···O1 2.06 Å | 1.71 |